Tautomeric equilibria (computed, isolated molecules, 298.15 K, machine-learned potential, ±0.02 eV):

tautomer A: tautomer B | ΔH (A to B) (eV) | ΔG (A to B) (eV)
COC(=O)CNC(=O)C(N)=[N+]([O-])O: COC(=O)CNC(=O)C(N)[N+](=O)[O-] | -0.157 | -0.187
COC(O)=CNC(=O)C(N)=[N+]([O-])O: COC(=O)CNC(=O)C(N)[N+](=O)[O-] | -1.052 | -1.104
COC(O)=CN=C(O)C(N)[N+](=O)[O-]: COC(=O)CNC(=O)C(N)[N+](=O)[O-] | -1.430 | -1.445
COC(=O)CN=C(O)C(N)=[N+]([O-])O: COC(=O)CNC(=O)C(N)[N+](=O)[O-] | -0.759 | -0.806
C#CC=C(O)c1cccc(C(F)(F)F)c1: C#CCC(=O)c1cccc(C(F)(F)F)c1 | -0.096 | -0.100
COC(=O)C(=C(O)O)c1ccccc1: COC(=O)C(C(=O)O)c1ccccc1 | -0.274 | -0.289
COC(O)=C(C(=O)O)c1ccccc1: COC(=O)C(C(=O)O)c1ccccc1 | -0.321 | -0.344
C#CC=CC(=O)C(O)CCC: C#CCCC(=O)C(=O)CCC | -0.323 | -0.360
C#CCCC(O)=C(O)C=CC: C#CCCC(=O)C(=O)CCC | -0.605 | -0.668
C#CC=CC(O)C(=O)CCC: C#CCCC(=O)C(=O)CCC | -0.338 | -0.374
C#CCC=C(O)C(O)=CCC: C#CCCC(=O)C(=O)CCC | -0.797 | -0.817
CSc1cc(C(=N)O)cc(O)n1: CSc1cc(C(N)=O)cc(O)n1 | -0.488 | -0.501
CSc1cc(C(N)=O)cc(=O)[nH]1: CSc1cc(C(N)=O)cc(O)n1 | -0.092 | -0.088
CSc1cc(C(=N)O)cc(=O)[nH]1: CSc1cc(C(N)=O)cc(O)n1 | -0.668 | -0.665
COC(C=C(O)O)(OC)S(C)=O: COC(CC(=O)O)(OC)S(C)=O | -0.694 | -0.656